Computed tautomers (gas phase, 298.15 K, from a machine-learned potential, ±0.4 kcal/mol):

tautomer A        tautomer B        ΔH (A to B) (kcal/mol)  ΔG (A to B) (kcal/mol)  B at equilibrium (%)
COC(=O)OC=C(N)O   COC(=O)OCC(N)=O   -24.9                   -25.1                   >99
COC(=O)OCC(=N)O   COC(=O)OCC(N)=O   -12.1                   -12.5                   >99
C=C(O)c1nnc[nH]1  CC(=O)c1nnc[nH]1  -11.5                   -12.4                   >99
C=C(O)c1ncn[nH]1  CC(=O)c1nnc[nH]1  -6.2                    -7.2                    >99
C=C(O)C1N=CN=N1   CC(=O)c1nnc[nH]1  -40.2                   -41.0                   >99
C=C(O)c1nc[nH]n1  CC(=O)c1nnc[nH]1  -6.9                    -7.9                    >99
O=CC(O)CCCO       O=C(CO)CCCO       -3.5                    -4.4                    >99
OC=C(O)CCCO       O=C(CO)CCCO       -12.1                   -13.1                   >99
OCCC=C(O)CO       O=C(CO)CCCO       -9.6                    -10.1                   >99